Electron affinities of radicals (computed, isolated molecules, 298.15 K, from a machine-learned potential, ±0.4 kcal/mol):

radical: anion; electron affinity (kcal/mol)
- [CH2]C(=O)CC(C)F: [CH2-]C(=O)CC(C)F; 49.0
- CC(=O)[CH]C(C)F: CC(=O)[CH-]C(C)F; 49.2